## Reaction thermochemistry (computed, isolated molecules, 298.15 K, ±3 kJ/mol)

{"reaction": "FC(F)(F)c1nc(Br)c[nH]1 + C (methane) → Cc1nc(Br)c[nH]1 + FC(F)F (fluoroform)", "type": "exchange of groups with methane", "reaction_enthalpy_kj_per_mol": -3.4}
{"reaction": "FC(F)(F)c1nc(Br)c[nH]1 + Cl (hydrogen chloride) → FC(F)(F)c1nc(Cl)c[nH]1 + Br (hydrogen bromide)", "type": "exchange of bromine for chlorine", "reaction_enthalpy_kj_per_mol": 3.6}
{"reaction": "CC(C)C(C)CO → CC(C)C(C)C=O + [H][H] (hydrogen)", "type": "loss of hydrogen from the alcohol", "reaction_enthalpy_kj_per_mol": 65.9}
{"reaction": "CC(C)C(C)CO + C (methane) → CC (ethane) + CCC(C)CO", "type": "exchange of groups with methane", "reaction_enthalpy_kj_per_mol": 12.8}
{"reaction": "CCC(=O)OC(=O)Cc1ccc(C)cc1 + ClCl (chlorine) → CCC(=O)OC(=O)Cc1ccc(C)cc1Cl + Cl (hydrogen chloride)", "type": "chlorination of the aromatic ring", "reaction_enthalpy_kj_per_mol": -125.4}
{"reaction": "CCC(=O)OC(=O)Cc1ccc(C)cc1 + ClCl (chlorine) → CCC(=O)OC(=O)Cc1ccc(CCl)cc1 + Cl (hydrogen chloride)", "type": "chlorination of a saturated carbon", "reaction_enthalpy_kj_per_mol": -112.0}
{"reaction": "CC#CCC(O)(O)C1CO1 + O (water) → CC#CCC(O)(O)C(O)CO", "type": "opening of the epoxide with water", "reaction_enthalpy_kj_per_mol": -105.6}
{"reaction": "CC#CCC(O)(O)C1CO1 + C (methane) → CC#CC + CC(O)(O)C1CO1", "type": "exchange of groups with methane", "reaction_enthalpy_kj_per_mol": 8.6}
{"reaction": "O=P(O)(O)OCCc1ccccc1 + ClCl (chlorine) → O=P(O)(O)OCC(Cl)c1ccccc1 + Cl (hydrogen chloride)", "type": "chlorination of a saturated carbon", "reaction_enthalpy_kj_per_mol": -114.5}
{"reaction": "O=P(O)(O)OCCc1ccccc1 + ClCl (chlorine) → O=P(O)(O)OC(Cl)Cc1ccccc1 + Cl (hydrogen chloride)", "type": "chlorination of a saturated carbon", "reaction_enthalpy_kj_per_mol": -124.6}
{"reaction": "CC(=O)CC1CN1 + ClCl (chlorine) → CC(=O)CC1NC1Cl + Cl (hydrogen chloride)", "type": "chlorination of a saturated carbon", "reaction_enthalpy_kj_per_mol": -125.7}
{"reaction": "CC(=O)CC1CN1 + [H][H] (hydrogen) → CC(O)CC1CN1", "type": "hydrogenation of the C=O bond", "reaction_enthalpy_kj_per_mol": -67.6}